Molecules in contact (calculated, gas phase, best geometry found, against the relaxed molecules far apart, machine-learned potential, ±0.004 eV):

pair: energy gained on contact (eV)
CC[C@@H](C)O with benzene, c1ccccc1: 0.191